## Bond strengths (computed, gas phase, 298.15 K, ±2 kJ/mol)

### COC1CC=CC(=O)C1

{"bond": "C-O", "radicals_formed": "[CH3] (methyl radical) + [O]C1CC=CC(=O)C1", "bond_dissociation_enthalpy_kj_per_mol": 354}
{"bond": "C-O", "radicals_formed": "C[O] (methoxy radical) + O=C1C=CC[CH]C1", "bond_dissociation_enthalpy_kj_per_mol": 359}
{"bond": "C-H", "radicals_formed": "[CH2]OC1CC=CC(=O)C1 + [H] (hydrogen atom)", "bond_dissociation_enthalpy_kj_per_mol": 402}
{"bond": "C-H", "radicals_formed": "CO[C]1CC=CC(=O)C1 + [H] (hydrogen atom)", "bond_dissociation_enthalpy_kj_per_mol": 397}
{"bond": "C-H", "radicals_formed": "COC1[CH]C=CC(=O)C1 + [H] (hydrogen atom)", "bond_dissociation_enthalpy_kj_per_mol": 353}
{"bond": "C-H", "radicals_formed": "COC1C[C]=CC(=O)C1 + [H] (hydrogen atom)", "bond_dissociation_enthalpy_kj_per_mol": 455}
{"bond": "C-H", "radicals_formed": "COC1CC=[C]C(=O)C1 + [H] (hydrogen atom)", "bond_dissociation_enthalpy_kj_per_mol": 475}
{"bond": "C-H", "radicals_formed": "COC1[CH]C(=O)C=CC1 + [H] (hydrogen atom)", "bond_dissociation_enthalpy_kj_per_mol": 394}

### NC1CC=CC(=O)C1

{"bond": "C-N", "radicals_formed": "[NH2] (amino radical) + O=C1C=CC[CH]C1", "bond_dissociation_enthalpy_kj_per_mol": 360}
{"bond": "N-H", "radicals_formed": "[NH]C1CC=CC(=O)C1 + [H] (hydrogen atom)", "bond_dissociation_enthalpy_kj_per_mol": 422}
{"bond": "C-H", "radicals_formed": "N[C]1CC=CC(=O)C1 + [H] (hydrogen atom)", "bond_dissociation_enthalpy_kj_per_mol": 380}
{"bond": "C-H", "radicals_formed": "NC1[CH]C=CC(=O)C1 + [H] (hydrogen atom)", "bond_dissociation_enthalpy_kj_per_mol": 351}
{"bond": "C-H", "radicals_formed": "NC1C[C]=CC(=O)C1 + [H] (hydrogen atom)", "bond_dissociation_enthalpy_kj_per_mol": 454}
{"bond": "C-H", "radicals_formed": "NC1CC=[C]C(=O)C1 + [H] (hydrogen atom)", "bond_dissociation_enthalpy_kj_per_mol": 474}
{"bond": "C-H", "radicals_formed": "NC1[CH]C(=O)C=CC1 + [H] (hydrogen atom)", "bond_dissociation_enthalpy_kj_per_mol": 392}

### NCC1CC=CC(=O)C1

{"bond": "C-N", "radicals_formed": "[NH2] (amino radical) + [CH2]C1CC=CC(=O)C1", "bond_dissociation_enthalpy_kj_per_mol": 360}
{"bond": "C-C", "radicals_formed": "[CH2]N + O=C1C=CC[CH]C1", "bond_dissociation_enthalpy_kj_per_mol": 341}
{"bond": "N-H", "radicals_formed": "[NH]CC1CC=CC(=O)C1 + [H] (hydrogen atom)", "bond_dissociation_enthalpy_kj_per_mol": 416}
{"bond": "C-H", "radicals_formed": "N[CH]C1CC=CC(=O)C1 + [H] (hydrogen atom)", "bond_dissociation_enthalpy_kj_per_mol": 386}
{"bond": "C-H", "radicals_formed": "NC[C]1CC=CC(=O)C1 + [H] (hydrogen atom)", "bond_dissociation_enthalpy_kj_per_mol": 406}
{"bond": "C-H", "radicals_formed": "NCC1[CH]C=CC(=O)C1 + [H] (hydrogen atom)", "bond_dissociation_enthalpy_kj_per_mol": 347}
{"bond": "C-H", "radicals_formed": "NCC1C[C]=CC(=O)C1 + [H] (hydrogen atom)", "bond_dissociation_enthalpy_kj_per_mol": 453}
{"bond": "C-H", "radicals_formed": "NCC1CC=[C]C(=O)C1 + [H] (hydrogen atom)", "bond_dissociation_enthalpy_kj_per_mol": 473}
{"bond": "C-H", "radicals_formed": "NCC1[CH]C(=O)C=CC1 + [H] (hydrogen atom)", "bond_dissociation_enthalpy_kj_per_mol": 390}

### O=C1C=CCC(CF)C1

{"bond": "C-C", "radicals_formed": "O=C1C=CC[CH]C1 + [CH2]F", "bond_dissociation_enthalpy_kj_per_mol": 379}
{"bond": "C-F", "radicals_formed": "[CH2]C1CC=CC(=O)C1 + [F] (fluorine atom)", "bond_dissociation_enthalpy_kj_per_mol": 473}
{"bond": "C-H", "radicals_formed": "O=C1[C]=CCC(CF)C1 + [H] (hydrogen atom)", "bond_dissociation_enthalpy_kj_per_mol": 473}
{"bond": "C-H", "radicals_formed": "O=C1C=[C]CC(CF)C1 + [H] (hydrogen atom)", "bond_dissociation_enthalpy_kj_per_mol": 454}
{"bond": "C-H", "radicals_formed": "O=C1C=C[CH]C(CF)C1 + [H] (hydrogen atom)", "bond_dissociation_enthalpy_kj_per_mol": 351}
{"bond": "C-H", "radicals_formed": "O=C1C=CC[C](CF)C1 + [H] (hydrogen atom)", "bond_dissociation_enthalpy_kj_per_mol": 407}
{"bond": "C-H", "radicals_formed": "O=C1C=CCC([CH]F)C1 + [H] (hydrogen atom)", "bond_dissociation_enthalpy_kj_per_mol": 419}
{"bond": "C-H", "radicals_formed": "O=C1[CH]C(CF)CC=C1 + [H] (hydrogen atom)", "bond_dissociation_enthalpy_kj_per_mol": 392}

### O=C1C=CCC(F)C1

{"bond": "C-F", "radicals_formed": "O=C1C=CC[CH]C1 + [F] (fluorine atom)", "bond_dissociation_enthalpy_kj_per_mol": 475}
{"bond": "C-H", "radicals_formed": "O=C1[C]=CCC(F)C1 + [H] (hydrogen atom)", "bond_dissociation_enthalpy_kj_per_mol": 476}
{"bond": "C-H", "radicals_formed": "O=C1C=[C]CC(F)C1 + [H] (hydrogen atom)", "bond_dissociation_enthalpy_kj_per_mol": 456}
{"bond": "C-H", "radicals_formed": "O=C1C=C[CH]C(F)C1 + [H] (hydrogen atom)", "bond_dissociation_enthalpy_kj_per_mol": 355}
{"bond": "C-H", "radicals_formed": "O=C1C=CC[C](F)C1 + [H] (hydrogen atom)", "bond_dissociation_enthalpy_kj_per_mol": 411}
{"bond": "C-H", "radicals_formed": "O=C1[CH]C(F)CC=C1 + [H] (hydrogen atom)", "bond_dissociation_enthalpy_kj_per_mol": 397}

### O=C1C=CCC(O)C1

{"bond": "C-O", "radicals_formed": "O=C1C=CC[CH]C1 + [OH] (hydroxyl radical)", "bond_dissociation_enthalpy_kj_per_mol": 397}
{"bond": "C-H", "radicals_formed": "O=C1[C]=CCC(O)C1 + [H] (hydrogen atom)", "bond_dissociation_enthalpy_kj_per_mol": 475}
{"bond": "C-H", "radicals_formed": "O=C1C=[C]CC(O)C1 + [H] (hydrogen atom)", "bond_dissociation_enthalpy_kj_per_mol": 455}
{"bond": "C-H", "radicals_formed": "O=C1C=C[CH]C(O)C1 + [H] (hydrogen atom)", "bond_dissociation_enthalpy_kj_per_mol": 354}
{"bond": "C-H", "radicals_formed": "O=C1C=CC[C](O)C1 + [H] (hydrogen atom)", "bond_dissociation_enthalpy_kj_per_mol": 394}
{"bond": "O-H", "radicals_formed": "[O]C1CC=CC(=O)C1 + [H] (hydrogen atom)", "bond_dissociation_enthalpy_kj_per_mol": 446}
{"bond": "C-H", "radicals_formed": "O=C1[CH]C(O)CC=C1 + [H] (hydrogen atom)", "bond_dissociation_enthalpy_kj_per_mol": 395}

### O=C1C=CCC(S)C1

{"bond": "C-S", "radicals_formed": "O=C1C=CC[CH]C1 + [SH] (sulfanyl radical)", "bond_dissociation_enthalpy_kj_per_mol": 307}
{"bond": "C-H", "radicals_formed": "O=C1[C]=CCC(S)C1 + [H] (hydrogen atom)", "bond_dissociation_enthalpy_kj_per_mol": 474}
{"bond": "C-H", "radicals_formed": "O=C1C=[C]CC(S)C1 + [H] (hydrogen atom)", "bond_dissociation_enthalpy_kj_per_mol": 454}
{"bond": "C-H", "radicals_formed": "O=C1C=C[CH]C(S)C1 + [H] (hydrogen atom)", "bond_dissociation_enthalpy_kj_per_mol": 346}
{"bond": "C-H", "radicals_formed": "O=C1C=CC[C](S)C1 + [H] (hydrogen atom)", "bond_dissociation_enthalpy_kj_per_mol": 388}
{"bond": "S-H", "radicals_formed": "O=C1C=CCC([S])C1 + [H] (hydrogen atom)", "bond_dissociation_enthalpy_kj_per_mol": 367}
{"bond": "C-H", "radicals_formed": "O=C1[CH]C(S)CC=C1 + [H] (hydrogen atom)", "bond_dissociation_enthalpy_kj_per_mol": 385}

### C#Cn1ccc(=O)cc1

{"bond": "C-N", "radicals_formed": "[C]#C + O=C1C=C[N]C=C1", "bond_dissociation_enthalpy_kj_per_mol": 434}
{"bond": "C-H", "radicals_formed": "[C]#Cn1ccc(=O)cc1 + [H] (hydrogen atom)", "bond_dissociation_enthalpy_kj_per_mol": 514}
{"bond": "C-H", "radicals_formed": "C#Cn1[c]cc(=O)cc1 + [H] (hydrogen atom)", "bond_dissociation_enthalpy_kj_per_mol": 476}
{"bond": "C-H", "radicals_formed": "C#Cn1c[c]c(=O)cc1 + [H] (hydrogen atom)", "bond_dissociation_enthalpy_kj_per_mol": 486}